Enthalpies of isomers (calculated, gas phase, 298.15 K, ±0.4 kcal/mol)

C4H7NO4

isomer: relative enthalpy (kcal/mol)
NC(=O)COC(=O)CO: 0.0
NCC(=O)OC(=O)CO: 10.7
CC(=O)OCC(=O)NO: 34.3
COC(=O)CC(=O)NO: 34.5
CCOC(=O)C[N+](=O)[O-]: 71.0

C7H7NOS2

NC(=O)c1cccc(S)c1S: 0.0
NC(=O)c1scc2c1SCC2: 1.7
NC(=O)C(=S)Cc1cccs1: 17.7
O=C1N[C@@H](S)[C@H]1c1cccs1: 25.8
O=C(CS)/N=C/c1cccs1: 25.9
O=C(Cc1cccs1)/N=C\S: 26.9
C[S@@](=O)c1ccc(CC#N)s1: 46.0
C#CCOc1csnc1SC: 75.6